A distorted molecule, computed positions (Å) and forces (eV/Å, ±0.009). Atoms in the order of the SMILES, hydrogens last

## C=CCSCBr

Energy above the relaxed shape: 0.157 eV

C1: at (-1.604, -0.639, 0.663); force (3.455, 1.159, 1.031)
C2: at (-1.166, 0.571, 0.314); force (0.103, 0.018, 0.046)
C3: at (0.187, 1.083, 0.670); force (-0.014, 0.043, -0.017)
S4: at (1.277, 1.202, -0.779); force (0.003, 0.003, 0.008)
C5: at (1.340, -0.510, -1.234); force (-0.016, -0.020, -0.024)
Br6: at (2.274, -1.660, 0.051); force (0.002, 0.000, -0.003)
H7: at (-2.507, -0.957, 0.400); force (-3.583, -1.258, -1.047)
H8: at (-0.986, -1.308, 1.249); force (0.042, 0.057, -0.003)
H9: at (-1.789, 1.223, -0.287); force (-0.008, 0.004, -0.009)
H10: at (0.145, 2.101, 1.057); force (0.005, -0.012, -0.006)
H11: at (0.673, 0.449, 1.410); force (-0.003, -0.008, 0.001)
H12: at (1.887, -0.591, -2.167); force (-0.006, 0.005, 0.016)
H13: at (0.346, -0.938, -1.326); force (0.022, 0.010, 0.006)